## Bonds broken and formed, computed (isolated molecules, 298.15 K, bond dissociation enthalpies in kcal/mol, machine-learned potential, ±0.5 kcal/mol)

Nc1ccc(C(=O)C=O)cc1 + hydrogen bromide, Br → O=CC(=O)Br + aniline, Nc1ccccc1; broken C-C in Nc1ccc(C(=O)C=O)cc1 99.9, Br-H in hydrogen bromide, Br 87.2; formed C-Br in O=CC(=O)Br 64.4, C-H in aniline, Nc1ccccc1 113.6; ΔH 187.1 - 178.0 = 9.1 kcal/mol